A relaxed molecule, calculated positions (Å). Atoms in no particular order

atom x y z
H1 -1.722 1.404 -2.168
C2 0.830 0.743 0.042
C3 -0.052 -0.947 3.076
C4 -2.071 -1.197 -2.222
F5 -1.205 -1.202 3.754
H6 3.358 0.406 0.700
C7 -0.359 -0.100 1.870
H8 -1.059 1.734 0.208
O9 -1.519 -0.405 -1.195
H10 2.836 -0.955 -0.297
H11 0.086 2.476 -0.919
H12 3.846 0.333 -1.020
H13 -1.153 -0.590 1.302
H14 -1.303 -1.499 -2.940
H15 -0.197 0.545 -2.465
C16 3.063 0.109 -0.303
F17 0.767 -0.278 3.928
O18 1.928 0.857 -0.733
N19 0.850 0.028 1.085
H20 0.423 -1.894 2.827
C21 -0.948 0.782 -1.703
H22 -0.734 0.859 2.236
H23 -2.496 -2.080 -1.757
H24 -2.859 -0.657 -2.756
C25 -0.306 1.529 -0.549

Bonds of each atom but hydrogen, with their lengths:
C2: O18 1.349, N19 1.265, C25 1.503
C3: F5 1.362, C7 1.505, F17 1.358, H20 1.088
C4: O9 1.410, H14 1.094, H23 1.085, H24 1.094
F5: C3 1.362
C7: C3 1.505, H13 1.092, N19 1.447, H22 1.093
O9: C4 1.410, C21 1.412
C16: H6 1.087, H10 1.088, H12 1.085, O18 1.426
F17: C3 1.358
O18: C2 1.349, C16 1.426
N19: C2 1.265, C7 1.447
C21: H1 1.096, O9 1.412, H15 1.096, C25 1.517
C25: C2 1.503, H8 1.087, H11 1.090, C21 1.517

Double bond: C2=N19

SMILES: COCC/C(=N\CC(F)F)OC

Atoms in the order of the SMILES: C4, O9, C21, C25, C2, N19, C7, C3, F5, F17, O18, C16